## Computed proton affinity by substituent (isolated molecules, 298.15 K, ±3 kJ/mol)

substituent	molecule	product	proton affinity (kJ/mol)
cyanomethyl	CSC(NCC#N)C(=O)O	CSC([NH2+]CC#N)C(=O)O	869
4-(trifluoromethyl)phenyl	CSC(Nc1ccc(C(F)(F)F)cc1)C(=O)O	CSC([NH2+]c1ccc(C(F)(F)F)cc1)C(=O)O	884
H	CSC(N)C(=O)O	CSC([NH3+])C(=O)O	889
2-thienyl	CSC(Nc1cccs1)C(=O)O	CSC([NH2+]c1cccs1)C(=O)O	896
dimethylamino	CSC(NN(C)C)C(=O)O	CSC([NH2+]N(C)C)C(=O)O	925